# Molecules in contact, calculated (isolated molecules, best geometry found, against the relaxed molecules far apart, ±0.004 eV)

pair,binding energy (eV),closest contact
c1cnc[nH]1 with N#N,0.066,N···N 3.29 Å
S=C=S with CC(C)(C)C,0.091,C···H 2.97 Å
C[C@@H](Cl)CN with CN(C)C,0.191,H···N 2.33 Å

11
c1cnc[nH]1 and N#N, binding energy 0.066 eV
C -1.145 0.327 -0.304
C -0.503 1.121 0.603
N 0.845 1.181 0.327
C 1.010 0.431 -0.736
N -0.163 -0.108 -1.161
H -2.174 0.041 -0.418
H -0.928 1.653 1.435
H 1.944 0.243 -1.235
H -0.284 -0.731 -1.937
N 0.650 -2.256 1.196
N 0.748 -1.902 2.230

20
S=C=S and CC(C)(C)C, binding energy 0.091 eV
S -1.747 -2.130 -2.848
C -2.234 -0.659 -2.957
S -2.712 0.814 -3.053
C 1.045 0.775 1.733
C 0.393 0.116 0.520
C 1.049 -1.239 0.266
C 0.578 1.008 -0.705
C -1.097 -0.079 0.788
H 0.927 0.153 2.622
H 0.594 1.747 1.938
H 2.113 0.925 1.566
H 0.593 -1.737 -0.591
H 0.941 -1.891 1.134
H 2.114 -1.122 0.063
H 0.101 1.978 -0.553
H 1.636 1.179 -0.906
H 0.135 0.550 -1.590
H -1.255 -0.715 1.661
H -1.585 0.878 0.976
H -1.589 -0.549 -0.064